Bonds broken and formed, calculated (gas phase, 298.15 K, bond dissociation enthalpies in kJ/mol, from a machine-learned potential, ±2 kJ/mol):

NC(=O)CC#CCC(=O)O + OO → NO + O=C(O)CC#CCC(=O)O
Broken: N-C in NC(=O)CC#CCC(=O)O 436, O-O in OO 210
Formed: N-O in NO 266, C-O in O=C(O)CC#CCC(=O)O 461
ΔH = 646 - 727 = -81 kJ/mol

NCCC#CCCO + OO → OCCC#CCCO + NO
Broken: C-N in NCCC#CCCO 365, O-O in OO 210
Formed: C-O in OCCC#CCCO 400, N-O in NO 266
ΔH = 575 - 666 = -91 kJ/mol